**Proton affinities, calculated (gas phase, 298.15 K, from a machine-learned potential, ±0.02 eV)**

CCOC(=O)C(N)C(=O)OC

ion formed,atom,proton affinity (eV)
CCOC(=O)C([NH3+])C(=O)OC,N,9.619
CCOC(=[OH+])C(N)C(=O)OC,O,9.169
CCOC(=O)C(N)C(=[OH+])OC,O,8.992

COC(=O)CNS(=O)(=O)c1cccc([N+](=O)[O-])c1

ion formed,atom,proton affinity (eV)
COC(=[OH+])CNS(=O)(=O)c1cccc([N+](=O)[O-])c1,O,8.777
COC(=O)CNS(=O)(=[OH+])c1cccc([N+](=O)[O-])c1,O,8.671

C=CC1CCN([N+](=O)[O-])C1

ion formed,atom,proton affinity (eV)
C=CC1CC[NH+]([N+](=O)[O-])C1,N,8.579

CC(=O)C1CCC(=O)C(C(C)C)C1

ion formed,atom,proton affinity (eV)
CC(=[OH+])C1CCC(=O)C(C(C)C)C1,O,8.525